Conformers of COC[C@@](O)(CN(C)C)OC (computed, gas phase, atoms numbered as in the SMILES, hydrogens last, ±0.4 kJ/mol):

conformer	shape	relative energy (kJ/mol)
1	C1-O2-C3-C4 179°; O2-C3-C4-O5 177°; C3-C4-O5-H17 152°; C3-C4-C6-N7 -158°; C4-C6-N7-C8 148°; hydrogen bond O5-H···N7 2.02 Å	0.00
2	C1-O2-C3-C4 174°; O2-C3-C4-O5 -69°; C3-C4-O5-H17 150°; C3-C4-C6-N7 -160°; C4-C6-N7-C8 149°; hydrogen bond O5-H···N7 2.00 Å	3.25
3	C1-O2-C3-C4 94°; O2-C3-C4-O5 42°; C3-C4-O5-H17 -36°; C3-C4-C6-N7 49°; C4-C6-N7-C8 80°; hydrogen bond O5-H···O2 2.06 Å	7.33
4	C1-O2-C3-C4 -80°; O2-C3-C4-O5 67°; C3-C4-O5-H17 150°; C3-C4-C6-N7 -159°; C4-C6-N7-C8 -89°; hydrogen bond O5-H···N7 2.00 Å	9.51